# Conformers of C#CCC(=O)NCC(N)=O, calculated (isolated molecules, atoms numbered as in the SMILES, hydrogens last, ±0.1 kcal/mol)

conformer,shape,energy above the lowest (kcal/mol)
1,C2-C3-C4-O5 179°; C3-C4-N6-C7 -178°; C4-N6-C7-C8 -83°; N6-C7-C8-N9 66°; C7-C8-N9-H17 -2°; hydrogen bond N9-H···O5 2.04 Å,0.00
2,C2-C3-C4-O5 -180°; C3-C4-N6-C7 180°; C4-N6-C7-C8 -179°; N6-C7-C8-N9 180°; C7-C8-N9-H17 -4°,1.15